Electron affinities of radicals, calculated (gas phase, 298.15 K, from a machine-learned potential, ±0.5 kcal/mol):

radical: anion; electron affinity (kcal/mol)
- C[C](O)C(=O)OCC=O: C[C-](O)C(=O)OCC=O; 36.8
- COC(=O)C1C[C](C(=O)O)OC1=O: COC(=O)C1C[C-](C(=O)O)OC1=O; 47.8
- CN(C)CNC(=O)N[CH]S(C)(=O)=O: CN(C)CNC(=O)N[CH-]S(C)(=O)=O; 50.0
- N#C[C](Br)CS: N#C[C-](Br)CS; 52.2
- CC(O)C(=O)O[CH]C=O: CC(O)C(=O)O[CH-]C=O; 54.3
- [O]c1c[nH]c(C(=O)O)n1: O=C(O)c1nc([O-])c[nH]1; 57.6
- [CH2]S(=O)(=O)CNC(=O)NCN(C)C: [CH2-]S(=O)(=O)CNC(=O)NCN(C)C; 58.3
- CC([O])C(=O)OCC=O: CC([O-])C(=O)OCC=O; 61.7
- CC(=O)[CH]NS(=O)(=O)C[N+](=O)[O-]: CC(=O)[CH-]NS(=O)(=O)C[N+](=O)[O-]; 62.6
- [CH2]C(=O)CNS(=O)(=O)C[N+](=O)[O-]: [CH2-]C(=O)CNS(=O)(=O)C[N+](=O)[O-]; 67.1
- COC(=O)[C]1CC(C(=O)O)OC1=O: COC(=O)[C-]1CC(C(=O)O)OC1=O; 67.4
- N#CC(Br)C[S]: N#CC(Br)C[S-]; 67.8
- COCC(=O)[CH]C(=O)[Si](C)(C)C: COCC(=O)[CH-]C(=O)[Si](C)(C)C; 70.5
- O=C(O)C1=NC(O)=C[N]1: O=C(O)c1nc(O)c[n-]1; 74.0
- CN(C)C[N]C(=O)NCS(C)(=O)=O: CN(C)C[N-]C(=O)NCS(C)(=O)=O; 76.1
- CN(C)CNC(=O)[N]CS(C)(=O)=O: CN(C)CNC(=O)[N-]CS(C)(=O)=O; 78.4
- CC(=O)C[N]S(=O)(=O)C[N+](=O)[O-]: CC(=O)C[N-]S(=O)(=O)C[N+](=O)[O-]; 91.0
- [O]C(=O)c1nc(O)c[nH]1: O=C([O-])c1nc(O)c[nH]1; 91.3
- C=CCCP([O])(=O)O: C=CCCP(=O)([O-])O; 97.6
- COC(=O)C1CC(C([O])=O)OC1=O: COC(=O)C1CC(C(=O)[O-])OC1=O; 97.8